## Electron affinities of radicals (calculated, gas phase, 298.15 K, ±0.4 kcal/mol)

radical: anion | electron affinity (kcal/mol)
COC(=N)C[O]: COC(=N)C[O-] | 55.3
CC(C[O])CC#N: CC(C[O-])CC#N | 56.1
CC([CH]C#N)CO: CC([CH-]C#N)CO | 38.7
[O]C(=O)CCCS: O=C([O-])CCCS | 84.8
O=C(O)[CH]CCS: O=C(O)[CH-]CCS | 46.2
O=C(O)CCC[S]: O=C(O)CCC[S-] | 64.7